## Dissociation curves (calculated, isolated molecules, molecules kept rigid in the shapes that they have in contact, zero with the same shapes far apart, from a machine-learned potential, ±0.4 kJ/mol)

### C#CNC(C)=O and c1cnc[nH]1, H···N

distance (Å),energy (kJ/mol)
1.51,-21
1.71,-43
1.91,-47
2.11,-45
2.31,-40
2.61,-31
2.91,-24
3.41,-15
3.91,-10
4.91,-5
5.91,-3
7.91,-1

### O=[N+]([O-])/C=C/O and C1CCOC1 (tetrahydrofuran), H···O

distance (Å),energy (kJ/mol)
1.29,-15
1.49,-49
1.69,-56
1.89,-52
2.09,-45
2.39,-34
2.69,-25
3.19,-16
3.69,-11
4.69,-5
5.69,-3
7.69,-1

### SCC1CC1 and CC=O (acetaldehyde), S···C

distance (Å),energy (kJ/mol)
2.90,-12
3.10,-19
3.30,-20
3.50,-19
3.70,-17
4.00,-14
4.30,-11
4.80,-7
5.30,-5
6.30,-2
7.30,-1
9.30,0

### CN(C)CCF and CC#N (acetonitrile), N···C

distance (Å),energy (kJ/mol)
2.93,-14
3.13,-21
3.33,-23
3.53,-22
3.73,-20
4.03,-16
4.33,-12
4.83,-8
5.33,-5
6.33,-2
7.33,-1
9.33,0

### CBCOC and c1ccsc1 (thiophene), B···C

distance (Å),energy (kJ/mol)
2.48,-9
2.68,-21
2.88,-24
3.08,-22
3.28,-19
3.58,-14
3.88,-10
4.38,-6
4.88,-3
5.88,-1
6.88,0
8.88,0

### CC[C@@H](C)CF and CC (ethane), C···C

distance (Å),energy (kJ/mol)
3.37,-4
3.57,-8
3.77,-9
3.97,-8
4.17,-7
4.47,-6
4.77,-4
5.27,-2
5.77,-1
6.77,-1
7.77,0
9.77,0